## Proton affinities (calculated, gas phase, 298.15 K, machine-learned potential, ±1.9 kJ/mol)

### CCNCN(C)C

ion formed	atom	proton affinity (kJ/mol)
CCNC[NH+](C)C	N	974.7
CC[NH2+]CN(C)C	N	955.4

### CCNCNC(C)=O

ion formed	atom	proton affinity (kJ/mol)
CC[NH2+]CNC(C)=O	N	966.0
CCNCNC(C)=[OH+]	O	944.9